Conformers (computed, gas phase, atoms numbered as in the SMILES, hydrogens last, ±0.4 kJ/mol)

**C=CNN(CC(=O)N[C@@]1(P(C)C)S[C@@]1(Br)SC)C(F)(F)F**

conformer: shape, relative energy (kJ/mol)
1: C1-C2-N3-N4 -9°; C2-N3-N4-C5 139°; N3-N4-C5-C6 -75°; N4-C5-C6-O7 172°; C5-C6-N8-C9 -170°, 0.00
2: C1-C2-N3-N4 145°; C2-N3-N4-C5 141°; N3-N4-C5-C6 -80°; N4-C5-C6-O7 154°; C5-C6-N8-C9 176°, 1.69
3: C1-C2-N3-N4 -7°; C2-N3-N4-C5 137°; N3-N4-C5-C6 -72°; N4-C5-C6-O7 171°; C5-C6-N8-C9 179°, 2.98
4: C1-C2-N3-N4 -6°; C2-N3-N4-C5 137°; N3-N4-C5-C6 -73°; N4-C5-C6-O7 166°; C5-C6-N8-C9 178°, 3.00
5: C1-C2-N3-N4 -138°; C2-N3-N4-C5 85°; N3-N4-C5-C6 63°; N4-C5-C6-O7 -58°; C5-C6-N8-C9 -171°; hydrogen bond N3-H···O7 2.12 Å, 8.54

**O[C@@H]1CCC[C@H](C2CC2)N1**

1: H11-O1-C2-C3 68°; C5-C6-C7-C8 155°; O1 on C2 equatorial; C7 on C6 equatorial, 0.00
2: H11-O1-C2-C3 68°; C5-C6-C7-C8 -76°; O1 on C2 equatorial; C7 on C6 equatorial, 6.35
3: H11-O1-C2-C3 171°; C5-C6-C7-C8 156°; O1 on C2 equatorial; C7 on C6 equatorial, 6.94
4: H11-O1-C2-C3 -69°; C5-C6-C7-C8 156°; O1 on C2 equatorial; C7 on C6 equatorial, 12.29
5: H11-O1-C2-C3 154°; C5-C6-C7-C8 157°, 20.91

**COC(=O)[C@@H](CN)CC1CC1**

1: C1-O2-C3-O4 -1°; O2-C3-C5-C6 165°; C3-C5-C6-N7 72°; C5-C6-N7-H18 173°; C3-C5-C8-C9 -180°, 0.00
2: C1-O2-C3-O4 -1°; O2-C3-C5-C6 110°; C3-C5-C6-N7 66°; C5-C6-N7-H18 -50°; C3-C5-C8-C9 66°, 0.34
3: C1-O2-C3-O4 0°; O2-C3-C5-C6 145°; C3-C5-C6-N7 -56°; C5-C6-N7-H18 78°; C3-C5-C8-C9 65°, 1.38
4: C1-O2-C3-O4 -1°; O2-C3-C5-C6 126°; C3-C5-C6-N7 -57°; C5-C6-N7-H18 -52°; C3-C5-C8-C9 64°, 1.79
5: C1-O2-C3-O4 -1°; O2-C3-C5-C6 167°; C3-C5-C6-N7 -62°; C5-C6-N7-H18 -56°; C3-C5-C8-C9 -63°, 2.82

**COCC(=O)/C=C(\O)CC(=O)O**

1: C1-O2-C3-C4 -76°; O2-C3-C4-O5 160°; C3-C4-C6-C7 179°; C6-C7-O8-H19 0°; C6-C7-C9-C10 102°; hydrogen bond O8-H···O5 1.66 Å, 0.00
2: C1-O2-C3-C4 179°; O2-C3-C4-O5 175°; C3-C4-C6-C7 -179°; C6-C7-O8-H19 1°; C6-C7-C9-C10 -106°; hydrogen bond O8-H···O5 1.65 Å, 0.56
3: C1-O2-C3-C4 -178°; O2-C3-C4-O5 -178°; C3-C4-C6-C7 179°; C6-C7-O8-H19 0°; C6-C7-C9-C10 121°; hydrogen bond O8-H···O5 1.65 Å, 0.87
4: C1-O2-C3-C4 -78°; O2-C3-C4-O5 168°; C3-C4-C6-C7 179°; C6-C7-O8-H19 0°; C6-C7-C9-C10 20°; hydrogen bond O8-H···O5 1.64 Å, 2.79
5: C1-O2-C3-C4 178°; O2-C3-C4-O5 175°; C3-C4-C6-C7 -180°; C6-C7-O8-H19 1°; C6-C7-C9-C10 -117°; hydrogen bond O8-H···O5 1.61 Å, 3.97

**CC[C@@H]1CCC[C@@H](CN)N1**

1: C1-C2-C3-C4 180°; C6-C7-C8-N9 -177°; C7-C8-N9-H26 -167°; C2 on C3 axial; C8 on C7 equatorial, 0.00
2: C1-C2-C3-C4 -180°; C6-C7-C8-N9 -179°; C7-C8-N9-H26 51°; C2 on C3 axial; C8 on C7 equatorial, 6.00
3: C1-C2-C3-C4 -65°; C6-C7-C8-N9 -171°; C7-C8-N9-H26 -52°; C2 on C3 axial; C8 on C7 equatorial, 7.65
4: C1-C2-C3-C4 -180°; C6-C7-C8-N9 -66°; C7-C8-N9-H26 -72°; C2 on C3 axial; C8 on C7 equatorial, 8.48
5: C1-C2-C3-C4 -61°; C6-C7-C8-N9 64°; C7-C8-N9-H26 -82°; C2 on C3 axial; C8 on C7 equatorial, 8.76

**O=[N+]([O-])c1ccc(C[C@@H](O)[C@H](O)C2CC2)cc1**

1: O1-N2-C4-C5 0°; C6-C7-C8-C9 100°; C7-C8-C9-O10 175°; C8-C9-O10-H23 76°; C8-C9-C11-O12 -63°; hydrogen bond O10-H···O12 2.27 Å, 0.00
2: O1-N2-C4-C5 1°; C6-C7-C8-C9 -82°; C7-C8-C9-O10 65°; C8-C9-O10-H23 170°; C8-C9-C11-O12 -173°; hydrogen bond O10-H···O12 2.14 Å, 2.72
3: O1-N2-C4-C5 -1°; C6-C7-C8-C9 -82°; C7-C8-C9-O10 177°; C8-C9-O10-H23 -179°; C8-C9-C11-O12 -60°; hydrogen bond O12-H···O10 2.27 Å, 4.57
4: O1-N2-C4-C5 -178°; C6-C7-C8-C9 82°; C7-C8-C9-O10 60°; C8-C9-O10-H23 -67°; C8-C9-C11-O12 -177°; hydrogen bond O12-H···O10 2.15 Å, 4.88
5: O1-N2-C4-C5 180°; C6-C7-C8-C9 61°; C7-C8-C9-O10 -68°; C8-C9-O10-H23 166°; C8-C9-C11-O12 -170°; hydrogen bond O10-H···O12 2.10 Å, 6.45